Geometry and vibrations, computed (isolated molecules, Å, at the energy minimum)

CC(=O)N[C@H]1C[C@H](C(C)=O)CCC1=O, C10H15NO3:

29
C10H15NO3
C -0.690 -0.549 -2.238
O -0.290 0.097 -3.184
C -1.011 -0.229 0.243
H 1.028 0.071 -0.356
H -2.003 1.823 -2.355
H 0.330 2.129 -1.814
C -1.696 1.598 -1.336
H -2.535 -0.379 -1.249
H 0.042 -2.389 -3.015
C 0.362 0.427 0.438
H 0.374 -2.140 -1.285
H -2.481 1.951 -0.665
O 0.503 2.689 1.175
H 3.304 -1.356 3.060
H -1.248 -2.578 -1.794
H -1.696 0.162 0.999
H -0.908 -1.299 0.409
O 1.492 -1.970 1.092
H 1.886 -2.159 3.717
C -0.363 -2.010 -2.082
H -0.556 3.431 -1.003
C 2.238 -1.244 3.249
N 0.949 0.126 1.712
H 2.078 -0.405 3.921
C -0.395 2.356 -1.029
C -1.551 0.090 -1.152
H 1.101 0.906 2.333
C 0.201 1.926 0.282
C 1.535 -1.077 1.927

Harmonic vibrations (cm^-1): 45, 57, 73, 81, 92, 99, 153, 174, 195, 265, 282, 314, 352, 368, 394, 416, 477, 509, 522, 572, 586, 638, 649, 677, 700, 782, 800, 849, 896, 941, 966, 993, 998, 1004, 1020, 1061, 1063, 1103, 1112, 1151, 1157, 1199, 1210, 1220, 1254, 1269, 1309, 1331, 1342, 1356, 1382, 1386, 1400, 1410, 1417, 1477, 1480, 1481, 1486, 1490, 1492, 1511, 1542, 1726, 1762, 1772, 3017, 3025, 3032, 3046, 3050, 3056, 3060, 3104, 3114, 3122, 3128, 3143, 3153, 3162, 3607
Zero-point energy: 6.640 eV
Entropy at 298.15 K (vibrations below 60 cm^-1 counted as 60): 501.3 J/(mol K)
Rotational constants (GHz): 0.971, 0.542, 0.389

CC(=O)N[C@H]1C[C@@H](C2CC2)CCC1=O, C11H17NO2:

31
C11H17NO2
C 0.072 -0.452 -0.204
C -4.322 -1.661 -0.478
C 2.518 -0.565 0.297
H -2.760 0.119 -1.522
N -2.353 -0.254 -0.679
H -0.110 -1.330 0.414
H 0.240 -0.793 -1.231
H -1.364 0.726 0.857
H 0.096 2.858 0.399
H 2.799 -0.958 -0.673
C -0.937 1.665 -1.010
H 2.062 -1.411 2.289
H 4.656 -0.420 0.904
H 2.372 2.125 -0.202
H 1.108 0.636 1.319
O -1.638 1.952 -1.958
C -1.188 0.423 -0.181
C 2.770 -1.458 1.474
H -4.330 -2.742 -0.364
H 3.195 -2.434 1.297
H -5.155 -1.258 0.095
H -4.451 -1.403 -1.526
C 0.275 2.459 -0.604
C 1.516 1.559 -0.572
C -3.039 -1.124 0.104
C 3.644 -0.254 1.239
H 1.759 1.246 -1.591
H 3.517 0.591 1.900
O -2.641 -1.449 1.212
H 0.391 3.293 -1.292
C 1.296 0.316 0.286

Harmonic vibrations (cm^-1): 44, 54, 60, 72, 90, 112, 149, 159, 189, 269, 290, 318, 338, 385, 440, 452, 474, 514, 525, 591, 647, 651, 708, 775, 791, 832, 837, 877, 897, 930, 950, 975, 993, 1010, 1015, 1048, 1056, 1062, 1076, 1085, 1117, 1135, 1138, 1163, 1194, 1201, 1206, 1226, 1246, 1266, 1276, 1293, 1310, 1346, 1348, 1368, 1383, 1396, 1413, 1438, 1474, 1479, 1480, 1492, 1494, 1506, 1520, 1542, 1735, 1771, 2991, 3018, 3028, 3031, 3039, 3059, 3088, 3108, 3123, 3140, 3140, 3142, 3147, 3154, 3226, 3240, 3610
Zero-point energy: 7.314 eV
Entropy at 298.15 K (vibrations below 60 cm^-1 counted as 60): 503.2 J/(mol K)
Rotational constants (GHz): 1.000, 0.428, 0.317

CC(=O)N[C@H]1C[C@@H](C=O)CCC1=O, C9H13NO3:

26
C9H13NO3
C -0.336 -0.426 0.295
C -1.768 0.430 3.680
C 0.942 -1.839 -1.398
H -0.511 1.641 -0.225
N -0.529 -0.258 1.707
O 1.122 -2.191 0.969
H 1.687 -2.630 -1.450
H -0.549 0.317 -2.321
H 2.384 -0.260 -1.707
H 0.175 2.709 -2.414
H -0.981 -0.114 4.196
C 1.412 -0.561 -2.100
C -1.602 0.424 2.182
C 0.627 -1.573 0.051
C 0.859 1.852 -2.553
C 0.203 0.836 -0.391
H 0.020 -0.854 2.306
O -2.377 1.002 1.437
H 1.552 -0.746 -3.163
H -1.779 1.461 4.023
H -1.293 -0.675 -0.177
H -2.732 -0.011 3.922
H 1.150 1.115 0.080
O 1.876 1.974 -3.191
C 0.424 0.575 -1.882
H 0.025 -2.197 -1.875

Harmonic vibrations (cm^-1): 37, 60, 62, 89, 97, 105, 186, 190, 223, 273, 311, 321, 396, 436, 439, 494, 518, 587, 644, 646, 681, 730, 779, 824, 862, 936, 945, 961, 1004, 1016, 1029, 1062, 1073, 1104, 1125, 1150, 1176, 1209, 1241, 1260, 1279, 1285, 1321, 1347, 1350, 1356, 1396, 1401, 1413, 1424, 1479, 1482, 1491, 1494, 1509, 1540, 1736, 1775, 1779, 2926, 2993, 3015, 3034, 3037, 3056, 3060, 3108, 3111, 3126, 3146, 3150, 3610
Zero-point energy: 5.859 eV
Entropy at 298.15 K (vibrations below 60 cm^-1 counted as 60): 482.9 J/(mol K)
Rotational constants (GHz): 1.256, 0.488, 0.377

CC(=O)N[C@H]1C[C@H](F)CCC1=O, C8H12FNO2:

24
C8H12FNO2
H -1.214 2.245 2.302
C -0.304 -0.100 -0.076
O -1.077 2.155 -0.220
H 1.357 -1.429 0.202
C 0.485 0.906 2.602
C -0.210 -1.111 -2.289
F 0.135 -1.424 2.499
H 0.241 -1.609 -4.304
H 1.797 0.282 0.215
H -1.389 -0.988 -4.051
O -0.096 -2.228 -1.814
N -0.237 0.002 -1.509
H -0.021 0.134 -4.056
H 1.214 1.681 2.358
H -0.482 0.898 -1.897
C 1.055 -0.445 0.553
H -1.009 -0.888 0.208
C -0.804 1.213 0.493
H -1.610 0.517 2.322
C 1.000 -0.414 2.065
H 1.980 -0.643 2.485
C -0.343 -0.865 -3.771
H 0.410 0.853 3.687
C -0.878 1.258 1.995

Harmonic vibrations (cm^-1): 44, 65, 78, 91, 102, 165, 181, 265, 312, 357, 373, 392, 469, 500, 522, 581, 615, 648, 667, 737, 802, 850, 851, 925, 964, 982, 1004, 1017, 1053, 1061, 1100, 1118, 1154, 1165, 1203, 1232, 1263, 1272, 1332, 1340, 1350, 1385, 1389, 1394, 1399, 1417, 1477, 1480, 1484, 1495, 1496, 1541, 1742, 1774, 3036, 3048, 3051, 3057, 3058, 3080, 3109, 3124, 3133, 3134, 3164, 3605
Zero-point energy: 5.410 eV
Entropy at 298.15 K (vibrations below 60 cm^-1 counted as 60): 454.8 J/(mol K)
Rotational constants (GHz): 1.561, 0.629, 0.489